Conformers of COCC[C@H](C)OC(=O)Cc1ccco1 (calculated, isolated molecules, atoms numbered as in the SMILES, hydrogens last, ±0.4 kJ/mol)

| conformer | shape | relative energy (kJ/mol) |
| --- | --- | --- |
| 1 | C1-O2-C3-C4 -173°; O2-C3-C4-C5 60°; C3-C4-C5-C6 178°; C4-C5-O7-C8 -151°; C5-O7-C8-O9 -6° | 0.00 |
| 2 | C1-O2-C3-C4 -176°; O2-C3-C4-C5 58°; C3-C4-C5-C6 178°; C4-C5-O7-C8 -151°; C5-O7-C8-O9 -6° | 0.09 |
| 3 | C1-O2-C3-C4 179°; O2-C3-C4-C5 -73°; C3-C4-C5-C6 68°; C4-C5-O7-C8 -75°; C5-O7-C8-O9 -7° | 6.97 |
| 4 | C1-O2-C3-C4 -66°; O2-C3-C4-C5 -50°; C3-C4-C5-C6 -67°; C4-C5-O7-C8 -80°; C5-O7-C8-O9 -1° | 8.19 |
| 5 | C1-O2-C3-C4 69°; O2-C3-C4-C5 50°; C3-C4-C5-C6 176°; C4-C5-O7-C8 -146°; C5-O7-C8-O9 -7° | 9.50 |